## Interaction energies, calculated (gas phase, molecules kept rigid in the shapes that they have in contact, zero with the same shapes far apart, from a machine-learned potential, ±0.004 eV)

### O=C=C(O)CF and CN(C)C, H···N

distance (Å)	interaction energy (eV)
1.35	-0.175
1.55	-0.491
1.75	-0.558
1.95	-0.522
2.15	-0.451
2.45	-0.338
2.75	-0.246
3.25	-0.145
3.75	-0.088
4.75	-0.038
5.75	-0.019
7.75	-0.007

### O=C1CC1 and CN(C)C, C···N

distance (Å)	interaction energy (eV)
2.54	-0.142
2.74	-0.233
2.94	-0.254
3.14	-0.242
3.34	-0.214
3.64	-0.169
3.94	-0.128
4.44	-0.080
4.94	-0.050
5.94	-0.021
6.94	-0.010
8.94	-0.004

### C[C@@H](S)C(=O)O and Cc1ccccc1, H···C

distance (Å)	interaction energy (eV)
2.04	-0.160
2.24	-0.260
2.44	-0.283
2.64	-0.270
2.84	-0.241
3.14	-0.192
3.44	-0.148
3.94	-0.095
4.44	-0.061
5.44	-0.026
6.44	-0.012
8.44	-0.003